**Computed proton affinities (isolated molecules, 298.15 K, from a machine-learned potential, ±0.6 kcal/mol)**

CC(C)c1cc2cccc(C#N)c2[nH]1:

ion formed	atom	proton affinity (kcal/mol)
CC(C)c1cc2cccc(C#[NH+])c2[nH]1	N	199.1

CS(=O)(=O)c1ccc(CO)s1:

ion formed	atom	proton affinity (kcal/mol)
CS(=O)(=[OH+])c1ccc(CO)s1	O	199.8
CS(=O)(=O)c1ccc(C[OH2+])s1	O	183.7

O=S(=O)(NCO)c1cccc(C2CC2)c1:

ion formed	atom	proton affinity (kcal/mol)
O=S(=[OH+])(NCO)c1cccc(C2CC2)c1	O	199.4
O=S(=O)(NC[OH2+])c1cccc(C2CC2)c1	O	195.7